## Conformers of C=C[C@H](O/C=C/c1ccco1)[C@H]1CO1, calculated (gas phase, atoms numbered as in the SMILES, hydrogens last, from a machine-learned potential, ±0.004 eV)

conformer	shape	relative energy (eV)
1	C1-C2-C3-O4 -3°; C2-C3-O4-C5 162°; C3-O4-C5-C6 158°; C5-C6-C7-C8 179°; C2-C3-C12-C13 -142°	0.000
2	C1-C2-C3-O4 -119°; C2-C3-O4-C5 70°; C3-O4-C5-C6 -166°; C5-C6-C7-C8 -178°; C2-C3-C12-C13 -35°	0.008
3	C1-C2-C3-O4 -1°; C2-C3-O4-C5 156°; C3-O4-C5-C6 176°; C5-C6-C7-C8 -179°; C2-C3-C12-C13 102°	0.009
4	C1-C2-C3-O4 -125°; C2-C3-O4-C5 72°; C3-O4-C5-C6 170°; C5-C6-C7-C8 179°; C2-C3-C12-C13 102°	0.031
5	C1-C2-C3-O4 -133°; C2-C3-O4-C5 146°; C3-O4-C5-C6 15°; C5-C6-C7-C8 -177°; C2-C3-C12-C13 93°	0.043